# Geometry (calculated, gas phase, Å, at the energy minimum)

## CC[C@@]12CCC[C@@H]1N[C@@](C)(O)O2, C9H17NO2

Rotational constants (GHz): 1.188, 0.970, 0.697

29
CC[C@@]12CCC[C@@H]1N[C@@](C)(O)O2
C -0.821 1.123 -1.172
H 1.584 0.981 -2.423
C -0.444 0.241 -2.362
H -0.524 2.155 -1.373
O 0.876 -1.459 1.961
C 1.182 -0.204 -0.665
H -0.264 -3.680 1.028
H 1.111 2.345 0.445
H -1.357 1.689 2.136
C 0.014 0.579 -0.008
C 1.059 0.057 -2.166
C 0.465 1.643 0.980
H -1.286 2.922 0.880
H -1.509 -2.852 0.069
H -0.337 3.113 2.351
H 1.487 -0.755 -2.751
O -0.761 -0.433 0.668
N 0.861 -1.601 -0.348
H 1.076 1.160 1.744
H 1.691 -2.148 -0.173
H 2.147 0.101 -0.254
C -0.872 -2.782 0.945
H -0.706 0.682 -3.322
H -1.881 1.115 -0.927
H 0.313 -1.385 2.737
C 0.027 -1.575 0.821
C -0.696 2.386 1.624
H -1.494 -2.693 1.835
H -0.941 -0.726 -2.281

## CC[C@@]12CCC[C@@H]1N[C@](C)(O)O2, C9H17NO2

Rotational constants (GHz): 1.154, 1.084, 0.739

29
CC[C@@]12CCC[C@@H]1N[C@](C)(O)O2
H -0.818 -2.571 0.062
C 0.297 -1.736 1.778
O -1.553 0.830 1.771
H -0.374 0.949 -2.661
H 1.556 -1.304 -1.909
H 1.280 1.218 -2.123
C -1.049 1.096 0.466
O -1.104 -0.049 -0.336
H 1.322 0.012 2.639
H 0.608 -2.601 2.362
H -1.464 2.414 -1.167
H 2.352 -1.071 1.710
H -0.127 -1.499 -2.360
H -0.632 -1.355 2.194
C 1.355 -0.628 1.758
C 0.113 -2.057 0.297
H 0.942 -2.675 -0.058
C 0.178 -0.705 -0.410
C 1.105 0.174 0.462
C -1.862 2.197 -0.180
H -1.816 3.093 0.434
H 0.971 0.361 -3.636
H -2.902 1.885 -0.275
N 0.347 1.417 0.580
C 0.618 0.505 -2.616
H 0.525 1.901 1.449
H 2.046 0.384 -0.047
C 0.577 -0.820 -1.872
H -2.490 0.635 1.687

## CC[C@@]12CCC[C@H]1N[C@@](C)(O)O2, C9H17NO2

Rotational constants (GHz): 1.408, 0.861, 0.682

29
CC[C@@]12CCC[C@H]1N[C@@](C)(O)O2
C -0.311 1.602 1.067
O 1.708 -2.047 -1.060
H 0.154 2.557 0.833
O 1.248 -0.332 0.462
H 1.737 2.477 -0.902
H 2.371 0.926 -1.434
C 0.214 0.981 -1.300
C -1.859 1.626 0.821
C 1.561 1.637 -1.574
H 1.135 -3.636 0.880
C -1.000 -0.518 0.398
H -2.402 0.420 -0.956
N -0.487 -1.669 -0.317
H -0.585 1.701 -1.483
C 0.948 -1.673 0.045
C 1.323 -2.605 1.173
H 1.600 2.015 -2.595
H -0.079 1.350 2.101
H 2.381 -2.488 1.394
H -0.912 -2.544 -0.040
H -0.987 -0.703 1.483
C 0.113 0.471 0.144
H -2.389 1.730 1.766
C -2.250 0.282 0.114
H 0.747 -2.359 2.063
H -3.155 -0.151 0.534
H 0.049 0.154 -1.992
H 1.268 -1.679 -1.831
H -2.142 2.477 0.205

## CC[C@@]12CCC[C@@H]1NCCCC[C@@H]2C, C13H25N

Rotational constants (GHz): 0.834, 0.666, 0.529

39
CC[C@@]12CCC[C@@H]1NCCCC[C@@H]2C
H 2.830 0.278 -0.351
C -2.266 -1.328 -0.742
H 0.354 3.206 1.754
C 0.530 -1.176 0.407
H 0.393 -1.683 -0.551
H 2.015 0.977 1.748
H -1.430 -1.293 -1.446
C -0.681 -1.545 1.289
H 0.455 2.943 -1.181
H -0.368 -2.309 2.004
H -1.611 -3.131 0.181
C 1.904 0.513 -0.878
H 0.899 -0.173 -2.689
C 1.844 -0.310 -2.162
C 1.013 1.162 1.363
H 0.302 0.895 2.144
H -2.175 1.786 0.446
C -1.863 -2.116 0.498
H -3.028 0.545 -1.428
H 2.679 -1.640 0.409
H -0.642 0.886 -1.548
C -2.743 0.086 -0.468
C -0.084 2.589 -0.305
C -0.502 1.118 -0.485
H -0.964 3.226 -0.213
H 1.998 -1.333 2.008
C 0.812 2.630 0.952
H 1.765 3.106 0.727
H -1.009 -0.686 1.865
H 1.657 -2.845 1.178
N -1.755 0.891 0.242
H 1.987 1.566 -1.147
C 1.796 -1.774 1.031
H 1.964 -1.375 -1.969
H -3.068 -1.857 -1.260
H -2.728 -2.207 1.162
H -3.641 0.049 0.154
C 0.718 0.334 0.101
H 2.643 -0.009 -2.840

## CC[C@@]12CCCC[C@@H](C(=O)OC)[C@@H]1C2, C12H20O2

Rotational constants (GHz): 1.241, 0.410, 0.344

34
CC[C@@]12CCCC[C@@H](C(=O)OC)[C@@H]1C2
H 1.243 2.161 1.446
H -2.188 -1.012 0.087
H -0.289 0.692 -1.664
C -0.499 0.173 -0.737
C -0.339 1.050 0.478
H -0.916 -3.464 -2.202
C 1.141 1.246 0.858
C -1.571 -0.885 -0.793
H 0.578 -3.955 -1.408
O -1.400 2.964 1.357
C 0.503 -1.849 -1.953
H 2.730 0.371 1.983
H -2.081 -1.044 -1.733
C 0.164 -3.317 -2.188
H -0.306 -1.632 1.417
C 1.718 0.094 1.678
O -0.987 2.970 -0.848
H 0.154 -1.260 -2.804
H -2.774 4.289 0.540
C 0.403 -1.836 0.612
H 0.565 -3.660 -3.140
H 2.264 -1.966 1.684
H -1.151 4.948 0.795
C 1.773 -1.272 0.999
H 2.410 -1.216 0.112
H 1.588 -1.722 -1.917
H 1.134 0.003 2.599
H 1.717 1.390 -0.060
H -0.862 0.627 1.338
H 0.460 -2.923 0.534
C -0.946 2.409 0.218
H -2.201 4.609 2.201
C -0.120 -1.278 -0.695
C -1.914 4.292 1.205

## CC[C@@]12CCCC[C@@]1(C)CCC[C@@]2(N)Cc1cncnc1, C18H29N3

Rotational constants (GHz): 0.643, 0.195, 0.184

50
CC[C@@]12CCCC[C@@]1(C)CCC[C@@]2(N)Cc1cncnc1
H -1.750 -0.898 2.394
H 0.871 -0.916 -1.972
N -0.098 -4.752 -2.330
H -0.770 -0.339 -2.230
H 1.321 2.510 -2.083
H 0.111 3.330 1.313
H -2.332 -0.191 -0.498
C -1.758 -0.743 0.249
C 2.486 2.130 0.339
H 1.708 0.138 2.638
H 0.008 -2.622 0.479
C 0.342 0.734 0.165
H 2.605 2.038 2.490
H -2.676 -1.961 -2.374
C 0.277 -3.505 -2.037
C -1.390 -4.918 -2.605
C 0.634 0.267 2.749
H 0.206 -0.725 2.770
C -0.166 -1.037 -1.654
H -3.187 -0.158 1.732
C 1.873 0.766 -0.003
C -2.101 -0.203 1.632
H -1.963 1.906 1.202
C -0.311 1.756 -0.825
N -2.329 -3.972 -2.637
H -1.340 1.453 -1.015
C -1.496 1.175 1.868
H 2.150 0.505 -1.027
H 2.455 3.658 1.854
H 3.572 2.062 0.252
C -0.267 -0.694 -0.135
H 2.332 0.016 0.643
C -0.605 -2.429 -2.003
H 1.331 -3.356 -1.832
H -0.284 2.698 -2.753
H -1.707 1.506 2.889
H 2.167 2.872 -0.392
H -1.710 -5.925 -2.836
H 1.396 -1.783 0.395
C 0.021 1.169 1.657
C 0.593 2.573 1.933
C 0.355 2.024 -2.181
H 0.347 2.834 2.965
H 0.503 1.134 -2.784
H -0.399 2.722 -0.334
C -1.921 -2.739 -2.338
H 0.462 0.751 3.713
N 0.422 -1.715 0.659
C 2.103 2.633 1.727
H -2.092 -1.781 0.173